Electron affinities of radicals (calculated, gas phase, 298.15 K, ±2 kJ/mol)

radical: anion, electron affinity (kJ/mol)
FC(F)(F)C[N]c1cccc(C(F)(F)F)c1: FC(F)(F)C[N-]c1cccc(C(F)(F)F)c1, 245.9
FC(F)(F)C[N]c1cccc(Cl)c1: FC(F)(F)C[N-]c1cccc(Cl)c1, 234.6